Geometry of O=C(N[C@@H]1C[C@@H]([N+](=O)[O-])CN1)c1cccnc1, C10H12N4O3, computed (isolated molecules, Å, at the energy minimum)

29
O=C(N[C@@H]1C[C@@H]([N+](=O)[O-])CN1)c1cccnc1 C10H12N4O3
H 0.18 1.70 1.96
H -1.33 2.06 -3.19
H -2.70 0.22 -1.93
O 1.97 1.53 -4.23
N 1.10 0.68 -4.09
H 0.90 0.89 5.91
C 0.30 0.94 2.73
H 1.19 -0.92 -1.58
N 0.53 1.40 3.96
H -0.96 0.80 0.43
H 0.81 1.46 -2.19
H 0.09 -1.42 -2.88
C 0.72 0.49 4.92
O 0.80 -0.16 -4.91
N -0.53 -0.06 0.13
C -0.92 -0.52 -1.20
N -1.75 0.52 -1.80
C -1.14 1.00 -3.04
H -1.47 0.44 -3.92
C 0.25 -0.42 2.40
H -1.44 -1.47 -1.09
C 0.71 -0.88 4.70
O 0.28 -2.08 0.71
H 0.46 -2.40 3.18
H 0.88 -1.56 5.52
C 0.47 -1.34 3.42
C 0.29 -0.66 -2.12
C 0.33 0.70 -2.80
C 0.00 -0.93 1.02

Rotational constants (GHz): 1.182, 0.191, 0.187